## Tautomeric equilibria (computed, gas phase, 298.15 K, ±0.3 kcal/mol)

{"tautomer_a": "COC(=O)CC[SiH3]", "tautomer_b": "COC(O)=CC[SiH3]", "delta_h_a_to_b_kcal_per_mol": 24.4, "delta_g_a_to_b_kcal_per_mol": 24.8, "b_at_equilibrium": "<1"}